# Geometry and vibrations (calculated, isolated molecules, Å, at the energy minimum)

## C=C[C@@H](N)C(=O)NCOC(F)(F)F, C6H9F3N2O2

22
C6H9F3N2O2
C 1.9643 0.4136 -2.4592
C -0.8521 0.9693 0.5211
H -2.8280 -0.9082 0.1620
O 0.8940 1.1438 -2.1372
O -1.6621 1.7532 0.0726
C 0.9650 1.7917 -0.8465
F 3.0686 1.1583 -2.6092
F 1.7290 -0.2092 -3.5968
C -1.2640 -0.1437 1.4867
H 0.1514 0.0028 2.9466
N -0.1177 -0.6539 2.2262
C -1.9076 -1.2115 0.6435
N 0.4743 0.9742 0.2011
C -1.4096 -2.4293 0.4421
F 2.2640 -0.5072 -1.5272
H -0.4761 -2.7493 0.8823
H 1.0238 0.2136 0.5700
H -2.0373 0.3004 2.1200
H 0.3217 2.6577 -0.9416
H 1.9936 2.0850 -0.6562
H -1.9281 -3.1341 -0.1905
H -0.3670 -1.5172 2.6904

Harmonic vibrations (cm^-1): 25, 33, 48, 66, 106, 121, 189, 212, 268, 303, 318, 333, 400, 444, 467, 523, 576, 606, 611, 635, 664, 679, 717, 778, 845, 873, 913, 940, 950, 1025, 1032, 1042, 1127, 1148, 1172, 1176, 1184, 1251, 1293, 1315, 1323, 1342, 1357, 1380, 1448, 1455, 1504, 1550, 1658, 1691, 1772, 3026, 3110, 3159, 3186, 3191, 3250, 3509, 3593, 3595
Zero-point energy: 103.6 kcal/mol
Entropy at 298.15 K (vibrations below 60 cm^-1 counted as 60): 480.4 J/(mol K)
Rotational constants (GHz): 1.311, 0.437, 0.396

## CCCBc1cccs1, C7H11BS

20
C7H11BS
C -2.4860 0.0622 -2.6070
H -0.0360 1.6648 0.8981
C 1.5659 0.7416 2.0242
H 3.6290 0.8556 1.3384
H 2.4773 1.7326 0.3311
H -0.5792 0.7175 2.2616
H -1.1409 -2.6279 -1.1753
H 0.2290 -1.6047 0.9445
H 2.5535 -0.0241 0.2547
C 2.6199 0.8318 0.9293
B -0.1844 -0.5379 0.5891
C -2.2580 -1.2909 -2.5294
C 0.1514 0.7320 1.4394
H 1.6838 1.5793 2.7136
C -1.4474 -1.6225 -1.4241
H -3.0656 0.5882 -3.3474
H -2.6551 -2.0020 -3.2370
H 1.7206 -0.1697 2.6055
C -1.0591 -0.5329 -0.6617
S -1.7188 0.9070 -1.3477

Harmonic vibrations (cm^-1): 26, 55, 105, 128, 196, 253, 299, 348, 385, 484, 569, 595, 643, 674, 743, 768, 790, 857, 882, 892, 898, 936, 945, 1033, 1061, 1070, 1084, 1095, 1126, 1205, 1219, 1258, 1295, 1354, 1372, 1398, 1417, 1438, 1445, 1498, 1508, 1512, 1542, 2576, 2977, 3026, 3031, 3040, 3070, 3099, 3113, 3208, 3223, 3246
Zero-point energy: 102.9 kcal/mol
Entropy at 298.15 K (vibrations below 60 cm^-1 counted as 60): 409.6 J/(mol K)
Rotational constants (GHz): 3.356, 0.675, 0.627